Relaxed molecules, computed positions (Å). Atoms in the order of the SMILES, hydrogens last

atom,x (Å),y (Å),z (Å)
C1,-0.170,1.752,2.900
S2,-0.771,2.607,1.429
N3,-1.905,1.521,0.833
C4,-1.632,0.378,0.104
S5,-2.831,-0.725,-0.172
N6,-0.362,0.294,-0.326
C7,0.253,-0.706,-1.078
C8,1.570,-0.640,-1.453
C9,1.972,-1.774,-2.203
C10,0.956,-2.666,-2.373
S11,-0.508,-2.150,-1.633
H12,0.254,0.786,2.636
H13,0.608,2.386,3.322
H14,-0.972,1.630,3.623
H15,-2.849,1.552,1.185
H16,0.228,1.085,-0.096
H17,2.214,0.191,-1.202
H18,2.968,-1.914,-2.595
H19,0.975,-3.606,-2.897

Bonds of each atom but hydrogen, with their lengths:
C1: S2 1.804, H12 1.087, H13 1.089, H14 1.087
S2: C1 1.804, N3 1.679
N3: S2 1.679, C4 1.383, H15 1.008
C4: N3 1.383, S5 1.652, N6 1.343
S5: C4 1.652
N6: C4 1.343, C7 1.394, H16 1.013
C7: N6 1.394, C8 1.371, S11 1.724
C8: C7 1.371, C9 1.418, H17 1.081
C9: C8 1.418, C10 1.363, H18 1.079
C10: C9 1.363, S11 1.720, H19 1.076
S11: C7 1.724, C10 1.720

Double bond: C4=S5
Aromatic bonds: C7:C8, C7:S11, C8:C9, C9:C10, C10:S11

SMILES: CSNC(=S)Nc1cccs1

---

atom,x (Å),y (Å),z (Å)
O1,1.725,-0.553,-1.569
C2,0.691,-1.167,-1.481
O3,0.356,-2.146,-2.336
C4,-0.367,-0.997,-0.426
C5,-0.253,0.232,0.415
C6,-1.181,0.783,1.277
C7,-0.501,1.887,1.810
F8,-0.983,2.743,2.696
N9,0.719,2.038,1.350
N10,0.852,1.000,0.498
H11,1.088,-2.231,-2.961
H12,-0.317,-1.892,0.199
H13,-1.340,-1.030,-0.914
H14,-2.178,0.445,1.489
H15,1.688,0.887,-0.047

Bonds of each atom but hydrogen, with their lengths:
O1: C2 1.206
C2: O1 1.206, O3 1.342, C4 1.504
O3: C2 1.342, H11 0.966
C4: C2 1.504, C5 1.494, H12 1.093, H13 1.089
C5: C4 1.494, C6 1.381, N10 1.348
C6: C5 1.381, C7 1.402, H14 1.074
C7: C6 1.402, F8 1.323, N9 1.313
F8: C7 1.323
N9: C7 1.313, N10 1.349
N10: C5 1.348, N9 1.349, H15 1.004

Double bond: O1=C2
Aromatic bonds: C5:C6, C5:N10, C6:C7, C7:N9, N9:N10

SMILES: O=C(O)Cc1cc(F)n[nH]1

---

atom,x (Å),y (Å),z (Å)
C1,1.821,-0.577,1.684
S2,0.201,-1.029,2.286
O3,-0.057,-0.192,3.442
O4,-0.632,-0.213,1.020
C5,-0.681,-0.852,-0.165
O6,-0.174,-1.921,-0.378
C7,-1.412,-0.026,-1.187
C8,-0.488,1.036,-1.729
O9,0.668,1.168,-1.430
O10,-1.124,1.824,-2.611
H11,1.990,-1.054,0.722
H12,1.847,0.507,1.603
H13,2.533,-0.932,2.425
H14,-2.285,0.458,-0.752
H15,-1.732,-0.665,-2.007
H16,-0.476,2.469,-2.923

Bonds of each atom but hydrogen, with their lengths:
C1: S2 1.786, H11 1.087, H12 1.087, H13 1.087
S2: C1 1.786, O3 1.450, O4 1.721
O3: S2 1.450
O4: S2 1.721, C5 1.347
C5: O4 1.347, O6 1.202, C7 1.504
O6: C5 1.202
C7: C5 1.504, C8 1.508, H14 1.089, H15 1.088
C8: C7 1.508, O9 1.201, O10 1.343
O9: C8 1.201
O10: C8 1.343, H16 0.966

Double bonds: S2=O3, C5=O6, C8=O9

SMILES: C[S@@](=O)OC(=O)CC(=O)O